# Enthalpies of isomers (calculated, isolated molecules, 298.15 K)

## C9H19N (±0.2 kcal/mol)

{"isomer": "CC[C@@H]1CCC[C@H](CN)C1", "relative_enthalpy_kcal_per_mol": 0.0}
{"isomer": "CC[C@@H]1CCC[C@@H](CN)C1", "relative_enthalpy_kcal_per_mol": 1.8}

## C7H14S2 (±0.4 kcal/mol)

{"isomer": "S[C@@H]1CCC[C@H](S)CC1", "relative_enthalpy_kcal_per_mol": 0.0}
{"isomer": "CS[C@@H]1CCCSCC1", "relative_enthalpy_kcal_per_mol": 3.8}

## C9H8N4O2 (±0.7 kcal/mol)

{"isomer": "O=C(Nc1cccnc1)Nc1cnoc1", "relative_enthalpy_kcal_per_mol": 0.0}
{"isomer": "C=Cc1ncnnc1COc1cnco1", "relative_enthalpy_kcal_per_mol": 36.0}

## C4H7N3O2 (±0.19 kcal/mol)

{"isomer": "N[C@@H]1C(=O)NC(=O)[C@H]1N", "relative_enthalpy_kcal_per_mol": 0.0}
{"isomer": "N[C@@H]1C(=O)NC(=O)[C@@H]1N", "relative_enthalpy_kcal_per_mol": 0.3}

## C11H11BrOS (±0.2 kcal/mol)

{"isomer": "C=C[C@@H](Br)S/C=C/Oc1ccccc1", "relative_enthalpy_kcal_per_mol": 0.0}
{"isomer": "C=C[C@@H](Br)S/C=C\\Oc1ccccc1", "relative_enthalpy_kcal_per_mol": 0.4}

## C9H7N3O (±0.2 kcal/mol)

{"isomer": "O/N=C/c1ccc2nccnc2c1", "relative_enthalpy_kcal_per_mol": 0.0}
{"isomer": "O/N=C\\c1ccc2nccnc2c1", "relative_enthalpy_kcal_per_mol": 3.0}